## Tautomers, computed (gas phase, 298.15 K, machine-learned potential, ±0.018 eV)

tautomer A,tautomer B,ΔH (A to B) (eV),ΔG (A to B) (eV)
OC=C1CCCCC1F,O=CC1CCCCC1F,-0.327,-0.316
CC(O)=NC1CCN=N1,CC(=O)NC1CCN=N1,-0.415,-0.429
C=C(O)NC1CCN=N1,CC(=O)NC1CCN=N1,-1.052,-1.059